## Geometry (computed, isolated molecules, Å, at the energy minimum)

### Cc1ccn(/C(=N\c2cncc3c2CC3)C(F)F)n1, C13H12F2N4

31
Cc1ccn(/C(=N\c2cncc3c2CC3)C(F)F)n1 C13H12F2N4
C 2.8103 -0.8085 -1.6947
C 1.6038 -1.3684 -1.0244
C 0.8390 -2.5104 -1.3895
C -0.1328 -2.6106 -0.4364
N 0.0545 -1.5620 0.4241
C -0.6839 -1.2489 1.5738
N -0.8711 -0.1087 2.0961
C -0.5152 1.0943 1.4636
C 0.0751 2.1205 2.2142
N 0.4038 3.3259 1.7423
C 0.1289 3.6264 0.4626
C -0.4892 2.6848 -0.3378
C -0.8052 1.4307 0.1540
C -1.3943 0.9510 -1.1547
C -1.0312 2.3740 -1.7235
C -1.3072 -2.4167 2.3022
F -0.4171 -3.4204 2.4680
F -2.3407 -2.9222 1.5725
N 1.1256 -0.7998 0.0675
H 3.1021 0.1170 -1.2058
H 2.6120 -0.6062 -2.7463
H 3.6425 -1.5093 -1.6423
H 0.9901 -3.1631 -2.2305
H -0.9354 -3.3114 -0.2984
H 0.3057 1.9341 3.2558
H 0.4080 4.6164 0.1276
H -2.4599 0.7291 -1.1313
H -0.8612 0.1226 -1.6207
H -1.8865 2.9690 -2.0367
H -0.2886 2.3614 -2.5188
H -1.6816 -2.0907 3.2674

Rotational constants (GHz): 0.549, 0.315, 0.251

### Cc1ccn([C@H](C)C(F)(F)F)c1, C8H10F3N

22
Cc1ccn([C@H](C)C(F)(F)F)c1 C8H10F3N
C -1.1829 2.9568 -1.0497
C -1.0817 1.5345 -0.6034
C -2.1236 0.5630 -0.6007
C -1.5995 -0.6064 -0.1145
N -0.2797 -0.3926 0.1925
C 0.6260 -1.4111 0.6603
C 1.5112 -0.9344 1.7998
C 1.4649 -1.9493 -0.4931
F 2.3042 -1.0299 -0.9772
F 0.7021 -2.3707 -1.5003
F 2.2031 -2.9901 -0.0842
C 0.0391 0.9127 -0.1128
H -0.2131 3.4488 -1.0003
H -1.5380 3.0211 -2.0781
H -1.8767 3.5211 -0.4265
H -3.1418 0.7112 -0.9176
H -2.0455 -1.5739 0.0366
H 0.0174 -2.2527 0.9909
H 2.1454 -1.7455 2.1488
H 2.1481 -0.1130 1.4811
H 0.8857 -0.5928 2.6201
H 1.0351 1.2931 0.0284

Rotational constants (GHz): 1.840, 0.569, 0.558

### Cc1ccn(CN(C#N)[C@H]2CC[C@H](C(=O)O)C2)c1, C13H17N3O2

35
Cc1ccn(CN(C#N)[C@H]2CC[C@H](C(=O)O)C2)c1 C13H17N3O2
C -3.3731 -1.6794 2.1565
C -2.1810 -1.9146 1.2868
C -0.9476 -2.5178 1.6720
C -0.1362 -2.5489 0.5670
N -0.8257 -2.0018 -0.4852
C -0.2711 -1.7107 -1.7803
N 0.0437 -0.3060 -2.0030
C -0.9719 0.4658 -2.4094
N -1.8281 1.1583 -2.7839
C 1.0001 0.3304 -1.0788
C 1.6626 1.5772 -1.7095
C 1.3291 2.7467 -0.7766
C 1.1364 2.0825 0.5999
C 2.4815 1.7687 1.1961
O 3.0700 0.7214 1.0904
O 3.0052 2.8274 1.8458
C 0.3725 0.8117 0.2443
C -2.0687 -1.6056 -0.0462
H -3.1043 -1.1094 3.0455
H -4.1399 -1.1229 1.6207
H -3.8125 -2.6192 2.4903
H -0.6948 -2.8945 2.6488
H 0.8687 -2.9122 0.4355
H -0.9662 -2.0148 -2.5600
H 0.6505 -2.2801 -1.8778
H 1.7520 -0.4297 -0.8772
H 2.7386 1.4227 -1.7647
H 1.3012 1.7453 -2.7221
H 0.3815 3.2007 -1.0656
H 2.0895 3.5252 -0.7722
H 0.5978 2.7326 1.2866
H 3.8764 2.5507 2.1572
H 0.3993 0.0501 1.0203
H -0.6707 1.0800 0.0657
H -2.7650 -1.1298 -0.7168

Rotational constants (GHz): 0.584, 0.309, 0.250

### Cc1ccnc(B(O)O)c1, C6H8BNO2

18
Cc1ccnc(B(O)O)c1 C6H8BNO2
C -1.9546 1.9115 -0.6224
C -0.9698 1.0025 0.0501
C -0.7354 1.0688 1.4199
C 0.2077 0.2257 1.9968
N 0.9194 -0.6631 1.3060
C 0.7002 -0.7413 -0.0244
B 1.5798 -1.8189 -0.7574
O 1.4485 -1.9997 -2.0989
O 2.4596 -2.5512 -0.0319
C -0.2288 0.0688 -0.6709
H -1.4633 2.8318 -0.9397
H -2.3793 1.4406 -1.5064
H -2.7644 2.1827 0.0519
H -1.2818 1.7671 2.0395
H 0.3965 0.2674 3.0620
H 2.0387 -2.6817 -2.4255
H 2.3943 -2.2700 0.8898
H -0.3674 -0.0409 -1.7385

Rotational constants (GHz): 2.617, 0.903, 0.674

### Cc1ccnc(C#CC(N)=O)c1, C9H8N2O

20
Cc1ccnc(C#CC(N)=O)c1 C9H8N2O
C 3.3617 0.3357 -1.2030
C 1.9847 0.7787 -0.8075
C 1.5796 2.1042 -0.9310
C 0.2849 2.4603 -0.5709
N -0.6221 1.6037 -0.1035
C -0.2305 0.3260 0.0149
C -1.1972 -0.6059 0.5194
C -1.9809 -1.4235 0.9403
C -2.9261 -2.4088 1.4504
N -4.1384 -1.8865 1.7634
O -2.6421 -3.5822 1.5784
C 1.0469 -0.1247 -0.3193
H 3.3813 0.0555 -2.2564
H 4.0854 1.1348 -1.0572
H 3.6755 -0.5295 -0.6229
H 2.2621 2.8576 -1.2996
H -0.0415 3.4884 -0.6600
H -4.8461 -2.5022 2.1183
H -4.3285 -0.9113 1.6381
H 1.2913 -1.1702 -0.1921

Rotational constants (GHz): 2.488, 0.384, 0.333